Bond lengths and angles (calculated, gas phase, atoms numbered as in the SMILES, hydrogens last):

C[C@@]1(O)CCC[C@@H](NO)CCC1

bond: length (Å)
C1-C2: 1.522
C2-O3: 1.436
C2-C4: 1.525
C4-C5: 1.524
C5-C6: 1.530
C6-C7: 1.533
C7-N8: 1.470
N8-O9: 1.440
C7-C10: 1.524
C10-C11: 1.529
C11-C12: 1.533
C12-C2: 1.533
C1-H13: 1.090
C1-H14: 1.089
C1-H15: 1.092
O3-H16: 0.960
C4-H17: 1.092
C4-H18: 1.090
C5-H19: 1.093
C5-H20: 1.092
C6-H21: 1.089
C6-H22: 1.094
C7-H23: 1.098
N8-H24: 1.015
O9-H25: 0.959
C10-H26: 1.091
C10-H27: 1.094
C11-H28: 1.092
C11-H29: 1.091
C12-H30: 1.091
C12-H31: 1.094

angle: value (degrees)
C1-C2-O3: 109.3
C1-C2-C4: 111.4
C1-C2-C12: 109.7
O3-C2-C4: 102.5
O3-C2-C12: 108.5
C4-C2-C12: 114.9
C2-C4-C5: 118.1
C4-C5-C6: 117.0
C5-C6-C7: 114.4
C6-C7-N8: 106.5
C6-C7-C10: 114.1
N8-C7-C10: 108.0
C7-N8-O9: 108.0
C7-C10-C11: 117.8

C[C@]1(O)CCO[C@H](Br)N1

bond: length (Å)
C1-C2: 1.515
C2-O3: 1.416
C2-C4: 1.526
C4-C5: 1.517
C5-O6: 1.431
O6-C7: 1.397
C7-Br8: 1.931
C7-N9: 1.435
N9-C2: 1.469
C1-H10: 1.089
C1-H11: 1.090
C1-H12: 1.088
O3-H13: 0.962
C4-H14: 1.091
C4-H15: 1.090
C5-H16: 1.093
C5-H17: 1.086
C7-H18: 1.089
N9-H19: 1.014

angle: value (degrees)
C1-C2-O3: 111.0
C1-C2-C4: 111.9
C1-C2-N9: 108.4
O3-C2-C4: 105.8
O3-C2-N9: 107.7
C4-C2-N9: 112.0
C2-C4-C5: 110.6
C4-C5-O6: 110.1
C5-O6-C7: 109.0
O6-C7-Br8: 106.7
O6-C7-N9: 114.6
Br8-C7-N9: 108.8
C7-N9-C2: 112.0

C[C@]1(O)O[C@H]2CCNC[C@H]2[C@H]1CCO

bond: length (Å)
C1-C2: 1.510
C2-O3: 1.406
C2-O4: 1.424
O4-C5: 1.430
C5-C6: 1.517
C6-C7: 1.528
C7-N8: 1.479
N8-C9: 1.462
C9-C10: 1.526
C10-C11: 1.538
C11-C12: 1.533
C12-C13: 1.528
C13-O14: 1.411
C11-C2: 1.539
C10-C5: 1.539
C1-H15: 1.089
C1-H16: 1.087
C1-H17: 1.088
O3-H18: 0.986
C5-H19: 1.093
C6-H20: 1.089
C6-H21: 1.093
C7-H22: 1.093
C7-H23: 1.089
N8-H24: 1.010
C9-H25: 1.089
C9-H26: 1.097
C10-H27: 1.091
C11-H28: 1.095
C12-H29: 1.095
C12-H30: 1.092
C13-H31: 1.090
C13-H32: 1.094
O14-H33: 0.967

angle: value (degrees)
C1-C2-O3: 106.8
C1-C2-O4: 108.7
C1-C2-C11: 114.2
O3-C2-O4: 109.5
O3-C2-C11: 114.1
O4-C2-C11: 103.4
C2-O4-C5: 112.1
O4-C5-C6: 110.4
O4-C5-C10: 107.1
C6-C5-C10: 112.1
C5-C6-C7: 112.2
C6-C7-N8: 111.3
C7-N8-C9: 113.2
N8-C9-C10: 109.9

C[C@]1(O)O[C@H]2CCNC[C@H]2[C@@H]1CCO

bond: length (Å)
C1-C2: 1.513
C2-O3: 1.405
C2-O4: 1.431
O4-C5: 1.427
C5-C6: 1.527
C6-C7: 1.519
C7-N8: 1.458
N8-C9: 1.455
C9-C10: 1.521
C10-C11: 1.524
C11-C12: 1.520
C12-C13: 1.520
C13-O14: 1.421
C11-C2: 1.542
C10-C5: 1.528
C1-H15: 1.088
C1-H16: 1.087
C1-H17: 1.088
O3-H18: 0.961
C5-H19: 1.092
C6-H20: 1.090
C6-H21: 1.091
C7-H22: 1.102
C7-H23: 1.089
N8-H24: 1.010
C9-H25: 1.101
C9-H26: 1.090
C10-H27: 1.094
C11-H28: 1.094
C12-H29: 1.094
C12-H30: 1.092
C13-H31: 1.089
C13-H32: 1.092
O14-H33: 0.958

angle: value (degrees)
C1-C2-O3: 105.8
C1-C2-O4: 108.1
C1-C2-C11: 115.5
O3-C2-O4: 109.2
O3-C2-C11: 112.9
O4-C2-C11: 105.2
C2-O4-C5: 111.0
O4-C5-C6: 110.7
O4-C5-C10: 104.8
C6-C5-C10: 113.0
C5-C6-C7: 111.0
C6-C7-N8: 108.2
C7-N8-C9: 110.5
N8-C9-C10: 110.6

C[C@]1(O)O[C@H]2CCNC[C@@H]2[C@H]1CCO

bond: length (Å)
C1-C2: 1.513
C2-O3: 1.421
C2-O4: 1.424
O4-C5: 1.426
C5-C6: 1.505
C6-C7: 1.540
C7-N8: 1.462
N8-C9: 1.465
C9-C10: 1.519
C10-C11: 1.522
C11-C12: 1.525
C12-C13: 1.523
C13-O14: 1.417
C11-C2: 1.547
C10-C5: 1.508
C1-H15: 1.090
C1-H16: 1.089
C1-H17: 1.088
O3-H18: 0.961
C5-H19: 1.101
C6-H20: 1.091
C6-H21: 1.092
C7-H22: 1.093
C7-H23: 1.089
N8-H24: 1.012
C9-H25: 1.090
C9-H26: 1.094
C10-H27: 1.097
C11-H28: 1.096
C12-H29: 1.092
C12-H30: 1.093
C13-H31: 1.090
C13-H32: 1.097
O14-H33: 0.964

angle: value (degrees)
C1-C2-O3: 110.7
C1-C2-O4: 108.4
C1-C2-C11: 115.5
O3-C2-O4: 108.0
O3-C2-C11: 107.2
O4-C2-C11: 106.8
C2-O4-C5: 108.8
O4-C5-C6: 115.7
O4-C5-C10: 104.5
C6-C5-C10: 111.2
C5-C6-C7: 106.0
C6-C7-N8: 115.4
C7-N8-C9: 113.5
N8-C9-C10: 110.8

C[C@]1(OC(=O)[C@H]2CN[C@@H]3CCCS[C@H]32)S[C@H]1[N+](=O)[O-]

bond: length (Å)
C1-C2: 1.501
C2-O3: 1.405
O3-C4: 1.368
C4=O5: 1.199
C4-C6: 1.509
C6-C7: 1.548
C7-N8: 1.476
N8-C9: 1.462
C9-C10: 1.514
C10-C11: 1.529
C11-C12: 1.524
C12-S13: 1.815
S13-C14: 1.799
C2-S15: 1.806
S15-C16: 1.772
C16-N17: 1.493
N17=O18: 1.214
N17-O19: 1.224
C16-C2: 1.486
C14-C6: 1.538
C14-C9: 1.519
C1-H20: 1.090
C1-H21: 1.087
C1-H22: 1.086
C6-H23: 1.087
C7-H24: 1.089
C7-H25: 1.091
N8-H26: 1.010
C9-H27: 1.095
C10-H28: 1.094
C10-H29: 1.091
C11-H30: 1.092
C11-H31: 1.092
C12-H32: 1.092
C12-H33: 1.089
C14-H34: 1.093
C16-H35: 1.081

angle: value (degrees)
C1-C2-O3: 114.1
C1-C2-S15: 120.5
C1-C2-C16: 120.3
O3-C2-S15: 116.4
O3-C2-C16: 112.2
S15-C2-C16: 64.3
C2-O3-C4: 116.3
O3-C4-O5: 122.7
O3-C4-C6: 112.0
O5-C4-C6: 125.3
C4-C6-C7: 114.3
C4-C6-C14: 112.2
C7-C6-C14: 102.1
C6-C7-N8: 106.1